Relaxed molecules: calculated positions (Å); atoms in the order of the SMILES, hydrogens last

| atom | x (Å) | y (Å) | z (Å) |
| --- | --- | --- | --- |
| C1 | -3.84 | -0.08 | 2.79 |
| C2 | -3.03 | 0.06 | 1.91 |
| C3 | -2.02 | 0.21 | 0.87 |
| C4 | -0.76 | 0.88 | 1.41 |
| C5 | 0.30 | 1.03 | 0.32 |
| C6 | 0.63 | -0.33 | -0.30 |
| C7 | 1.67 | -0.15 | -1.38 |
| O8 | 1.46 | -0.15 | -2.57 |
| O9 | 2.89 | 0.06 | -0.85 |
| C10 | 3.92 | 0.29 | -1.81 |
| C11 | -0.63 | -0.99 | -0.85 |
| C12 | -1.68 | -1.14 | 0.23 |
| H13 | -4.57 | -0.19 | 3.56 |
| H14 | -2.44 | 0.86 | 0.08 |
| H15 | -0.36 | 0.27 | 2.23 |
| H16 | -1.01 | 1.86 | 1.83 |
| H17 | 1.20 | 1.48 | 0.73 |
| H18 | -0.07 | 1.70 | -0.46 |
| H19 | 1.08 | -0.96 | 0.47 |
| H20 | 3.70 | 1.18 | -2.41 |
| H21 | 4.83 | 0.44 | -1.24 |
| H22 | 4.02 | -0.56 | -2.47 |
| H23 | -1.01 | -0.38 | -1.67 |
| H24 | -0.38 | -1.96 | -1.28 |
| H25 | -1.32 | -1.81 | 1.02 |
| H26 | -2.59 | -1.59 | -0.17 |

Bonds of each atom but hydrogen, with their lengths:
C1: C2 1.20, H13 1.07
C2: C1 1.20, C3 1.46
C3: C2 1.46, C4 1.53, C12 1.53, H14 1.11
C4: C3 1.53, C5 1.53, H15 1.10, H16 1.10
C5: C4 1.53, C6 1.53, H17 1.09, H18 1.09
C6: C5 1.53, C7 1.51, C11 1.53, H19 1.09
C7: C6 1.51, O8 1.21, O9 1.35
O8: C7 1.21
O9: C7 1.35, C10 1.43
C10: O9 1.43, H20 1.10, H21 1.08, H22 1.08
C11: C6 1.53, C12 1.51, H23 1.09, H24 1.09
C12: C3 1.53, C11 1.51, H25 1.10, H26 1.09

Double bond: C7=O8
Triple bond: C1#C2

SMILES: C#C[C@H]1CC[C@H](C(=O)OC)CC1

| atom | x (Å) | y (Å) | z (Å) |
| --- | --- | --- | --- |
| C1 | -0.32 | -1.17 | -2.63 |
| N2 | 0.45 | -1.15 | -1.39 |
| C3 | 0.40 | -2.46 | -0.76 |
| C4 | -0.06 | -0.12 | -0.50 |
| C5 | 0.06 | 1.28 | -1.09 |
| O6 | 0.20 | 2.18 | 0.02 |
| C7 | 0.44 | 1.45 | 1.19 |
| N8 | -0.81 | 1.53 | 1.97 |
| N9 | -0.69 | 1.45 | 3.34 |
| O10 | 0.27 | 0.83 | 3.76 |
| O11 | -1.56 | 1.98 | 4.00 |
| C12 | 0.76 | 0.03 | 0.78 |
| H13 | -1.39 | -1.38 | -2.45 |
| H14 | 0.08 | -1.95 | -3.28 |
| H15 | -0.24 | -0.22 | -3.14 |
| H16 | -0.63 | -2.74 | -0.47 |
| H17 | 0.77 | -3.20 | -1.46 |
| H18 | 1.03 | -2.48 | 0.13 |
| H19 | -1.11 | -0.32 | -0.24 |
| H20 | -0.80 | 1.59 | -1.67 |
| H21 | 0.96 | 1.33 | -1.71 |
| H22 | 1.24 | 1.93 | 1.76 |
| H23 | -1.37 | 2.35 | 1.74 |
| H24 | 1.82 | -0.06 | 0.54 |
| H25 | 0.51 | -0.67 | 1.57 |

Bonds of each atom but hydrogen, with their lengths:
C1: N2 1.46, H13 1.11, H14 1.09, H15 1.08
N2: C1 1.46, C3 1.45, C4 1.45
C3: N2 1.45, H16 1.11, H17 1.08, H18 1.09
C4: N2 1.45, C5 1.52, C12 1.53, H19 1.10
C5: C4 1.52, O6 1.44, H20 1.08, H21 1.09
O6: C5 1.44, C7 1.40
C7: O6 1.40, N8 1.48, C12 1.51, H22 1.09
N8: C7 1.48, N9 1.38, H23 1.02
N9: N8 1.38, O10 1.22, O11 1.21
O10: N9 1.22
O11: N9 1.21
C12: C4 1.53, C7 1.51, H24 1.09, H25 1.08

Double bond: N9=O10

SMILES: CN(C)[C@@H]1CO[C@@H](N[N+](=O)[O-])C1

| atom | x (Å) | y (Å) | z (Å) |
| --- | --- | --- | --- |
| F1 | 2.67 | 1.19 | 1.91 |
| C2 | 2.88 | -0.10 | 2.41 |
| C3 | 1.73 | -0.99 | 2.01 |
| N4 | 0.53 | -0.61 | 2.73 |
| C5 | -0.50 | -0.19 | 2.11 |
| C6 | -0.71 | 0.01 | 0.65 |
| C7 | 0.16 | 0.76 | -0.14 |
| C8 | -0.11 | 0.93 | -1.50 |
| C9 | -1.24 | 0.36 | -2.06 |
| C10 | -1.53 | 0.50 | -3.53 |
| F11 | -0.79 | 1.46 | -4.10 |
| F12 | -2.81 | 0.80 | -3.76 |
| F13 | -1.27 | -0.64 | -4.18 |
| C14 | -2.13 | -0.36 | -1.27 |
| C15 | -1.87 | -0.53 | 0.08 |
| H16 | 3.81 | -0.46 | 1.99 |
| H17 | 2.95 | -0.02 | 3.49 |
| H18 | 1.99 | -2.00 | 2.34 |
| H19 | 1.62 | -1.00 | 0.92 |
| H20 | -1.37 | 0.03 | 2.73 |
| H21 | 1.03 | 1.21 | 0.30 |
| H22 | 0.56 | 1.52 | -2.11 |
| H23 | -3.02 | -0.79 | -1.71 |
| H24 | -2.56 | -1.08 | 0.70 |

Bonds of each atom but hydrogen, with their lengths:
F1: C2 1.40
C2: F1 1.40, C3 1.51, H16 1.08, H17 1.09
C3: C2 1.51, N4 1.45, H18 1.09, H19 1.10
N4: C3 1.45, C5 1.27
C5: N4 1.27, C6 1.49, H20 1.09
C6: C5 1.49, C7 1.39, C15 1.40
C7: C6 1.39, C8 1.40, H21 1.07
C8: C7 1.40, C9 1.38, H22 1.08
C9: C8 1.38, C10 1.50, C14 1.39
C10: C9 1.50, F11 1.34, F12 1.33, F13 1.34
F11: C10 1.34
F12: C10 1.33
F13: C10 1.34
C14: C9 1.39, C15 1.39, H23 1.08
C15: C6 1.40, C14 1.39, H24 1.08

Double bond: N4=C5
Aromatic bonds: C6:C7, C6:C15, C7:C8, C8:C9, C9:C14, C14:C15

SMILES: FCC/N=C\c1ccc(C(F)(F)F)cc1

| atom | x (Å) | y (Å) | z (Å) |
| --- | --- | --- | --- |
| C1 | 0.53 | 2.12 | -1.15 |
| S2 | 0.43 | 0.41 | -1.58 |
| O3 | -0.42 | 0.29 | -2.73 |
| O4 | 1.77 | -0.13 | -1.63 |
| C5 | -0.43 | -0.40 | -0.20 |
| N6 | -0.73 | -1.76 | -0.57 |
| C7 | 0.40 | -0.35 | 1.07 |
| C8 | -0.38 | -0.86 | 2.27 |
| Cl9 | -1.72 | 0.26 | 2.67 |
| H10 | -0.47 | 2.50 | -0.96 |
| H11 | 1.18 | 2.25 | -0.29 |
| H12 | 0.96 | 2.61 | -2.02 |
| H13 | -1.36 | 0.16 | -0.08 |
| H14 | 0.12 | -2.25 | -0.80 |
| H15 | -1.32 | -1.78 | -1.39 |
| H16 | 0.75 | 0.66 | 1.27 |
| H17 | 1.28 | -0.98 | 0.93 |
| H18 | -0.83 | -1.82 | 2.07 |
| H19 | 0.25 | -0.91 | 3.15 |

Bonds of each atom but hydrogen, with their lengths:
C1: S2 1.77, H10 1.09, H11 1.09, H12 1.09
S2: C1 1.77, O3 1.44, O4 1.45, C5 1.82
O3: S2 1.44
O4: S2 1.45
C5: S2 1.82, N6 1.44, C7 1.52, H13 1.09
N6: C5 1.44, H14 1.01, H15 1.01
C7: C5 1.52, C8 1.52, H16 1.09, H17 1.09
C8: C7 1.52, Cl9 1.79, H18 1.08, H19 1.08
Cl9: C8 1.79

Double bonds: S2=O3, S2=O4

SMILES: CS(=O)(=O)[C@@H](N)CCCl

| atom | x (Å) | y (Å) | z (Å) |
| --- | --- | --- | --- |
| C1 | -0.91 | -1.29 | -2.87 |
| S2 | -1.18 | -0.11 | -1.53 |
| C3 | 0.35 | -0.39 | -0.55 |
| C4 | 0.29 | -1.72 | 0.13 |
| C5 | 0.07 | -1.86 | 1.44 |
| C6 | -0.18 | -0.70 | 2.37 |
| C7 | -0.42 | 0.60 | 1.62 |
| C8 | 0.57 | 0.75 | 0.45 |
| B9 | 0.63 | 2.23 | -0.11 |
| O10 | 1.20 | 3.15 | 0.72 |
| O11 | 0.19 | 2.65 | -1.32 |
| H12 | 0.04 | -1.09 | -3.36 |
| H13 | -1.72 | -1.16 | -3.58 |
| H14 | -0.93 | -2.31 | -2.49 |
| H15 | 1.16 | -0.39 | -1.29 |
| H16 | 0.44 | -2.60 | -0.48 |
| H17 | 0.06 | -2.85 | 1.87 |
| H18 | 0.68 | -0.59 | 3.03 |
| H19 | -1.03 | -0.94 | 3.02 |
| H20 | -0.33 | 1.45 | 2.30 |
| H21 | -1.44 | 0.61 | 1.23 |
| H22 | 1.56 | 0.57 | 0.88 |
| H23 | 1.18 | 4.03 | 0.34 |
| H24 | -0.28 | 1.95 | -1.80 |

Bonds of each atom but hydrogen, with their lengths:
C1: S2 1.81, H12 1.09, H13 1.08, H14 1.09
S2: C1 1.81, C3 1.84
C3: S2 1.84, C4 1.49, C8 1.53, H15 1.10
C4: C3 1.49, C5 1.34, H16 1.08
C5: C4 1.34, C6 1.51, H17 1.08
C6: C5 1.51, C7 1.52, H18 1.09, H19 1.10
C7: C6 1.52, C8 1.54, H20 1.09, H21 1.09
C8: C3 1.53, C7 1.54, B9 1.58, H22 1.09
B9: C8 1.58, O10 1.36, O11 1.35
O10: B9 1.36, H23 0.96
O11: B9 1.35, H24 0.97

Double bond: C4=C5

SMILES: CS[C@@H]1C=CCC[C@@H]1B(O)O

| atom | x (Å) | y (Å) | z (Å) |
| --- | --- | --- | --- |
| C1 | -1.29 | 0.17 | 4.25 |
| C2 | -0.99 | 0.13 | 2.83 |
| C3 | -0.75 | 0.09 | 1.64 |
| C4 | -0.43 | 0.04 | 0.26 |
| C5 | 0.86 | -0.08 | -0.33 |
| C6 | 0.60 | -0.08 | -1.66 |
| C7 | 1.50 | -0.17 | -2.83 |
| N8 | 0.88 | -0.14 | -4.03 |
| O9 | 2.70 | -0.28 | -2.68 |
| O10 | -0.73 | 0.04 | -1.87 |
| N11 | -1.38 | 0.12 | -0.65 |
| H12 | -1.79 | 1.10 | 4.50 |
| H13 | -0.37 | 0.11 | 4.84 |
| H14 | -1.93 | -0.66 | 4.53 |
| H15 | 1.81 | -0.16 | 0.15 |
| H16 | -0.12 | -0.04 | -4.10 |
| H17 | 1.44 | -0.20 | -4.86 |

Bonds of each atom but hydrogen, with their lengths:
C1: C2 1.45, H12 1.09, H13 1.09, H14 1.08
C2: C1 1.45, C3 1.21
C3: C2 1.21, C4 1.42
C4: C3 1.42, C5 1.42, N11 1.32
C5: C4 1.42, C6 1.36, H15 1.07
C6: C5 1.36, C7 1.48, O10 1.35
C7: C6 1.48, N8 1.35, O9 1.21
N8: C7 1.35, H16 1.01, H17 1.00
O9: C7 1.21
O10: C6 1.35, N11 1.38
N11: C4 1.32, O10 1.38

Double bond: C7=O9
Triple bond: C2#C3
Aromatic bonds: C4:C5, C4:N11, C5:C6, C6:O10, O10:N11

SMILES: CC#Cc1cc(C(N)=O)on1

| atom | x (Å) | y (Å) | z (Å) |
| --- | --- | --- | --- |
| O1 | -1.37 | -1.68 | -1.47 |
| O2 | -0.79 | -0.53 | -1.10 |
| C3 | -0.13 | -0.51 | -0.01 |
| C4 | 0.51 | 0.77 | 0.36 |
| F5 | -0.03 | 1.23 | 1.54 |
| H6 | -0.10 | -1.42 | 0.58 |
| H7 | 1.58 | 0.64 | 0.52 |
| H8 | 0.34 | 1.51 | -0.42 |

Bonds of each atom but hydrogen, with their lengths:
O1: O2 1.34
O2: O1 1.34, C3 1.27
C3: O2 1.27, C4 1.48, H6 1.08
C4: C3 1.48, F5 1.38, H7 1.09, H8 1.09
F5: C4 1.38

Double bond: O2=C3

SMILES: [O-]/[O+]=C/CF

| atom | x (Å) | y (Å) | z (Å) |
| --- | --- | --- | --- |
| C1 | 2.08 | -0.21 | 1.01 |
| C2 | 1.18 | -0.53 | 0.08 |
| C3 | 1.11 | -1.89 | -0.56 |
| C4 | 0.14 | 0.42 | -0.40 |
| N5 | 0.14 | 1.77 | 0.16 |
| C6 | -1.16 | 1.75 | 0.59 |
| O7 | -1.89 | 2.60 | 1.03 |
| C8 | -1.30 | 0.26 | 0.20 |
| N9 | -2.33 | -0.16 | -0.70 |
| H10 | 2.81 | -0.92 | 1.35 |
| H11 | 2.09 | 0.78 | 1.45 |
| H12 | 0.12 | -2.33 | -0.42 |
| H13 | 1.85 | -2.56 | -0.14 |
| H14 | 1.28 | -1.82 | -1.64 |
| H15 | 0.09 | 0.42 | -1.49 |
| H16 | 0.78 | 2.54 | 0.04 |
| H17 | -1.29 | -0.38 | 1.08 |
| H18 | -2.49 | 0.54 | -1.42 |
| H19 | -3.21 | -0.27 | -0.20 |

Bonds of each atom but hydrogen, with their lengths:
C1: C2 1.33, H10 1.07, H11 1.08
C2: C1 1.33, C3 1.50, C4 1.49
C3: C2 1.50, H12 1.09, H13 1.08, H14 1.10
C4: C2 1.49, N5 1.46, C8 1.57, H15 1.09
N5: C4 1.46, C6 1.37, H16 1.01
C6: N5 1.37, O7 1.20, C8 1.55
O7: C6 1.20
C8: C4 1.57, C6 1.55, N9 1.43, H17 1.09
N9: C8 1.43, H18 1.02, H19 1.02

Double bonds: C1=C2, C6=O7

SMILES: C=C(C)[C@@H]1NC(=O)[C@H]1N